**Conformers of CC(C)[C@@H]1C[C@@H]2CCN(C(=O)Oc3ccon3)[C@H]2N(C=O)C1 (computed, gas phase, atoms numbered as in the SMILES, hydrogens last, ±0.004 eV)**

conformer: shape | energy above the lowest (eV)
- 1: C1-C2-C4-C5 -179°; C8-N9-C10-O11 -158°; N9-C10-O12-C13 178°; C10-O12-C13-C14 -29°; C18-N19-C20-O21 177° | 0.000
- 2: C1-C2-C4-C5 -177°; C8-N9-C10-O11 19°; N9-C10-O12-C13 -179°; C10-O12-C13-C14 41°; C18-N19-C20-O21 171° | 0.001
- 3: C1-C2-C4-C5 -168°; C8-N9-C10-O11 -158°; N9-C10-O12-C13 179°; C10-O12-C13-C14 -32°; C18-N19-C20-O21 177° | 0.023
- 4: C1-C2-C4-C5 69°; C8-N9-C10-O11 19°; N9-C10-O12-C13 -179°; C10-O12-C13-C14 39°; C18-N19-C20-O21 169° | 0.024